Computed reaction energies (isolated molecules, 298.15 K, ±0.03 eV)

reaction: type | heat of reaction (eV) | ΔG (eV)
O=[N+]([O-])c1cccc(NCS)c1 + chlorine (ClCl) ⇌ O=[N+]([O-])c1cc(NCS)ccc1Cl + hydrogen chloride (Cl): chlorination of the aromatic ring | -0.953 | -0.929
O=[N+]([O-])c1cccc(NCS)c1 + chlorine (ClCl) ⇌ O=[N+]([O-])c1cccc(NCS)c1Cl + hydrogen chloride (Cl): chlorination of the aromatic ring | -0.981 | -0.953
O=[N+]([O-])c1cccc(NCS)c1 + nitric acid (O[N+](=O)[O-]) ⇌ O=[N+]([O-])c1cc(NCS)cc([N+](=O)[O-])c1 + water (O): nitration of the aromatic ring with nitric acid | -1.203 | -1.139
O=[N+]([O-])c1cccc(NCS)c1 + nitric acid (O[N+](=O)[O-]) ⇌ O=[N+]([O-])c1ccc(NCS)cc1[N+](=O)[O-] + water (O): nitration of the aromatic ring with nitric acid | -0.878 | -0.806
OCCNc1cccc(C2CC2)c1 + chlorine (ClCl) ⇌ OCCNc1cccc(C2CC2Cl)c1 + hydrogen chloride (Cl): chlorination of a saturated carbon | -1.214 | -1.197
OCCNc1cccc(C2CC2)c1 + methane (C) ⇌ CCNc1cccc(C2CC2)c1 + methanol (CO): exchange of groups with methane | 0.261 | 0.161
OCCNc1cccc(C2CC2)c1 + chlorine (ClCl) ⇌ OCCNc1cc(Cl)cc(C2CC2)c1 + hydrogen chloride (Cl): chlorination of the aromatic ring | -1.317 | -1.297
OCCNc1cccc(C2CC2)c1 + hydrogen ([H][H]) ⇌ CCCc1cccc(NCCO)c1: opening of the three-membered ring with hydrogen | -1.552 | -1.224
OCCNc1cccc(CO)c1 + nitric acid (O[N+](=O)[O-]) ⇌ O=[N+]([O-])c1ccc(NCCO)cc1CO + water (O): nitration of the aromatic ring with nitric acid | -1.399 | -1.303
OCCNc1cccc(CO)c1 + chlorine (ClCl) ⇌ OCCNc1cccc(CO)c1Cl + hydrogen chloride (Cl): chlorination of the aromatic ring | -1.319 | -1.276
OCCNc1cccc(CO)c1 + methane (C) ⇌ ethanol (CCO) + CNc1cccc(CO)c1: exchange of groups with methane | 0.223 | 0.116
OCCNc1cccc(CO)c1 ⇌ O=CCNc1cccc(CO)c1 + hydrogen ([H][H]): loss of hydrogen from the alcohol | 0.751 | 0.368